Distorted molecules, computed positions (Å) and forces (meV/Å, ±9). Atoms in the order of the SMILES, hydrogens last

**O=CC[C@H](CCO)CC1CC1**

Energy above the relaxed shape: 1767 meV

atom x y z Fx Fy Fz
O1 -2.959 0.589 0.387 -5080 2817 -5944
C2 -2.309 0.202 1.222 6436 -3069 5105
C3 -0.814 -0.215 1.061 -2478 -1498 -1779
C4 -0.331 -0.302 -0.366 1605 4388 -574
C5 -0.585 -1.471 -1.175 -693 -5755 2621
C6 -2.022 -1.939 -1.312 -1480 4279 852
O7 -2.803 -0.929 -2.082 711 -499 922
C8 1.232 0.016 -0.413 -1233 200 -1209
C9 1.596 1.397 0.030 2672 -153 2226
C10 3.121 1.717 0.424 -1656 2262 -1628
C11 2.108 1.625 1.468 -1360 -820 2083
H12 -2.608 0.139 2.259 -635 19 865
H13 -0.667 -1.175 1.492 -54 -936 877
H14 -0.303 0.471 1.633 1429 1615 1132
H15 -0.800 0.576 -0.905 431 -618 414
H16 -0.187 -1.518 -2.143 1002 522 -1190
H17 -0.096 -2.413 -0.543 -704 1899 -1602
H18 -2.541 -2.060 -0.356 296 26 190
H19 -2.234 -2.778 -1.842 321 -2671 -1576
H20 -2.894 -0.173 -1.481 -57 -224 -278
H21 1.544 -0.122 -1.465 -127 39 331
H22 1.767 -0.731 0.148 269 -301 461
H23 1.161 2.264 -0.374 -885 588 -700
H24 3.479 2.728 0.095 -418 -1169 470
H25 3.787 0.949 0.233 1199 -1409 -15
H26 1.764 2.530 2.041 537 -922 -841
H27 2.137 0.707 2.158 -47 1389 -1214

**O=CCC(=O)C[C@H](O)CO**

Energy above the relaxed shape: 362 meV

atom x y z Fx Fy Fz
O1 -0.276 -0.651 2.992 53 22 11
C2 -1.361 -1.038 2.643 -48 -23 11
C3 -1.997 -0.694 1.317 -20 23 -31
C4 -1.160 0.285 0.524 45 46 114
O5 -1.483 1.453 0.465 -29 31 0
C6 0.056 -0.264 -0.171 1856 3252 4572
C7 1.005 0.810 -0.676 72 109 107
O8 0.363 1.681 -1.594 -5 -30 -12
C9 2.169 0.209 -1.436 8 2 6
O10 1.727 -0.483 -2.588 -22 10 1
H11 -1.969 -1.684 3.298 1 -4 -6
H12 -2.982 -0.265 1.505 8 -11 1
H13 -2.137 -1.629 0.766 -4 -4 0
H14 0.572 -0.932 0.522 10 84 61
H15 -0.243 -0.803 -0.911 -1927 -3503 -4825
H16 1.394 1.377 0.177 5 6 -26
H17 -0.391 2.057 -1.127 -9 13 8
H18 2.861 1.011 -1.705 -5 -7 3
H19 2.697 -0.512 -0.814 2 2 -5
H20 1.193 0.145 -3.084 7 -17 13